**Electron affinities of radicals (computed, gas phase, 298.15 K, machine-learned potential, ±0.4 kcal/mol)**

radical: anion; electron affinity (kcal/mol)
- [NH]CN1CCCC1: [NH-]CN1CCCC1; 23.3